## Conformers (calculated, gas phase, atoms numbered as in the SMILES, hydrogens last, ±0.1 kcal/mol)

### C=C[C@H](C[C@H](C=C)C1CCC1)[N+](=O)[O-]

conformer,shape,ΔE (kcal/mol)
1,C1-C2-C3-C4 -121°; C2-C3-C4-C5 -179°; C3-C4-C5-C6 -66°; C4-C5-C6-C7 114°; C4-C5-C8-C9 -65°,0.00
2,C1-C2-C3-C4 117°; C2-C3-C4-C5 177°; C3-C4-C5-C6 -64°; C4-C5-C6-C7 114°; C4-C5-C8-C9 -66°,1.06
3,C1-C2-C3-C4 0°; C2-C3-C4-C5 178°; C3-C4-C5-C6 -66°; C4-C5-C6-C7 115°; C4-C5-C8-C9 -66°,1.21
4,C1-C2-C3-C4 -121°; C2-C3-C4-C5 180°; C3-C4-C5-C6 -69°; C4-C5-C6-C7 -14°; C4-C5-C8-C9 -64°,1.45
5,C1-C2-C3-C4 -128°; C2-C3-C4-C5 68°; C3-C4-C5-C6 -166°; C4-C5-C6-C7 -6°; C4-C5-C8-C9 -179°,2.88

### C#CN(C(=O)N(C(=O)OCP(C)C)c1c[nH]cn1)c1cnc[nH]1

conformer,shape,ΔE (kcal/mol)
1,C2-N3-C4-O5 178°; N3-C4-N6-C7 99°; C4-N6-C7-O8 176°; N6-C7-O9-C10 -178°; C7-O9-C10-P11 103°; hydrogen bond N23-H···O5 2.03 Å,0.00
2,C2-N3-C4-O5 -176°; N3-C4-N6-C7 -104°; C4-N6-C7-O8 -172°; N6-C7-O9-C10 -170°; C7-O9-C10-P11 101°; hydrogen bond N23-H···O5 2.04 Å,0.04
3,C2-N3-C4-O5 -179°; N3-C4-N6-C7 85°; C4-N6-C7-O8 179°; N6-C7-O9-C10 -177°; C7-O9-C10-P11 102°; hydrogen bond N23-H···O5 2.03 Å,2.53
4,C2-N3-C4-O5 -175°; N3-C4-N6-C7 -110°; C4-N6-C7-O8 -172°; N6-C7-O9-C10 -175°; C7-O9-C10-P11 175°; hydrogen bond N23-H···O5 2.03 Å,2.64
5,C2-N3-C4-O5 -179°; N3-C4-N6-C7 -86°; C4-N6-C7-O8 179°; N6-C7-O9-C10 -179°; C7-O9-C10-P11 68°; hydrogen bond N23-H···O5 2.03 Å,3.06

### [SiH3][C@@H](Cl)CCCc1ccccc1

conformer,shape,ΔE (kcal/mol)
1,Si1-C2-C4-C5 -178°; C2-C4-C5-C6 -57°; C4-C5-C6-C7 -56°; C5-C6-C7-C8 117°,0.00
2,Si1-C2-C4-C5 177°; C2-C4-C5-C6 -179°; C4-C5-C6-C7 63°; C5-C6-C7-C8 70°,0.22
3,Si1-C2-C4-C5 175°; C2-C4-C5-C6 -86°; C4-C5-C6-C7 59°; C5-C6-C7-C8 72°,0.64
4,Si1-C2-C4-C5 176°; C2-C4-C5-C6 -178°; C4-C5-C6-C7 180°; C5-C6-C7-C8 -84°,0.66
5,Si1-C2-C4-C5 -58°; C2-C4-C5-C6 178°; C4-C5-C6-C7 -65°; C5-C6-C7-C8 105°,0.72

### CC(=O)C[C@@H](C)C(C)C

conformer,shape,ΔE (kcal/mol)
1,C1-C2-C4-C5 -170°; C2-C4-C5-C6 72°; C4-C5-C7-C8 -56°,0.00
2,C1-C2-C4-C5 -171°; C2-C4-C5-C6 71°; C4-C5-C7-C8 171°,0.06
3,C1-C2-C4-C5 167°; C2-C4-C5-C6 164°; C4-C5-C7-C8 163°,0.12
4,C1-C2-C4-C5 -62°; C2-C4-C5-C6 -179°; C4-C5-C7-C8 173°,0.38
5,C1-C2-C4-C5 59°; C2-C4-C5-C6 57°; C4-C5-C7-C8 61°,0.77